# Bond strengths (computed, gas phase, 298.15 K, some bonds left out, ±0.5 kcal/mol)

## c1coc(-n2cccc2)c1

| bond | radicals formed | bond dissociation enthalpy (kcal/mol) |
| --- | --- | --- |
| C-H | [c]1ccc(-n2cccc2)o1 + [H] (hydrogen atom) | 121.1 |
| C-H | [c]1cccn1-c1ccco1 + [H] (hydrogen atom) | 121.0 |
| C-H | [c]1ccoc1-n1cccc1 + [H] (hydrogen atom) | 121.0 |
| C-H | [c]1coc(-n2cccc2)c1 + [H] (hydrogen atom) | 120.1 |
| C-H | [c]1ccn(-c2ccco2)c1 + [H] (hydrogen atom) | 119.6 |
| C-N | [c]1ccco1 + C1=C[N]C=C1 | 101.1 |

## BrC1CCN(Br)CC1

| bond | radicals formed | bond dissociation enthalpy (kcal/mol) |
| --- | --- | --- |
| C-H | Br[C]1CCN(Br)CC1 + [H] (hydrogen atom) | 97.7 |
| C-H | BrC1[CH]CN(Br)CC1 + [H] (hydrogen atom) | 97.5 |
| C-Br | [Br] (bromine atom) + BrN1CC[CH]CC1 | 71.5 |
| Br-N | BrC1CC[N]CC1 + [Br] (bromine atom) | 48.6 |

## BrC1CCN(Cc2ccccc2)CC1

| bond | radicals formed | bond dissociation enthalpy (kcal/mol) |
| --- | --- | --- |
| C-H | BrC1CCN(Cc2cc[c]cc2)CC1 + [H] (hydrogen atom) | 112.8 |
| C-H | BrC1CCN(Cc2[c]cccc2)CC1 + [H] (hydrogen atom) | 112.7 |
| C-H | BrC1CCN(Cc2c[c]ccc2)CC1 + [H] (hydrogen atom) | 112.5 |
| C-H | Br[C]1CCN(Cc2ccccc2)CC1 + [H] (hydrogen atom) | 97.7 |
| C-C | [CH2]N1CCC(Br)CC1 + [c]1ccccc1 (phenyl radical) | 95.7 |
| C-H | BrC1C[CH]N(Cc2ccccc2)CC1 + [H] (hydrogen atom) | 92.2 |
| C-H | BrC1CCN([CH]c2ccccc2)CC1 + [H] (hydrogen atom) | 84.8 |
| C-Br | [Br] (bromine atom) + [CH]1CCN(Cc2ccccc2)CC1 | 72.2 |
| C-N | BrC1CC[N]CC1 + [CH2]c1ccccc1 (benzyl radical) | 70.2 |

## BrC1CCN(c2ccccc2)CC1

| bond | radicals formed | bond dissociation enthalpy (kcal/mol) |
| --- | --- | --- |
| C-H | BrC1CCN(c2cc[c]cc2)CC1 + [H] (hydrogen atom) | 113.5 |
| C-H | BrC1CCN(c2c[c]ccc2)CC1 + [H] (hydrogen atom) | 112.3 |
| C-H | BrC1CCN(c2[c]cccc2)CC1 + [H] (hydrogen atom) | 111.5 |
| C-H | Br[C]1CCN(c2ccccc2)CC1 + [H] (hydrogen atom) | 97.7 |
| C-H | BrC1[CH]CN(c2ccccc2)CC1 + [H] (hydrogen atom) | 97.5 |
| C-N | BrC1CC[N]CC1 + [c]1ccccc1 (phenyl radical) | 95.7 |
| C-H | BrC1C[CH]N(c2ccccc2)CC1 + [H] (hydrogen atom) | 90.9 |
| C-Br | [Br] (bromine atom) + [CH]1CCN(c2ccccc2)CC1 | 72.0 |

## BrC1CCNCC1

| bond | radicals formed | bond dissociation enthalpy (kcal/mol) |
| --- | --- | --- |
| C-H | Br[C]1CCNCC1 + [H] (hydrogen atom) | 97.6 |
| C-H | BrC1[CH]CNCC1 + [H] (hydrogen atom) | 97.2 |
| N-H | BrC1CC[N]CC1 + [H] (hydrogen atom) | 95.4 |
| C-H | BrC1C[CH]NCC1 + [H] (hydrogen atom) | 91.6 |
| C-Br | [Br] (bromine atom) + [CH]1CCNCC1 | 71.8 |

## BrN1CCC(C2CC2)CC1

| bond | radicals formed | bond dissociation enthalpy (kcal/mol) |
| --- | --- | --- |
| C-H | BrN1CCC(C2[CH]C2)CC1 + [H] (hydrogen atom) | 108.9 |
| C-H | BrN1CCC([C]2CC2)CC1 + [H] (hydrogen atom) | 105.4 |
| C-H | BrN1C[CH]C(C2CC2)CC1 + [H] (hydrogen atom) | 99.1 |
| C-C | BrN1CC[CH]CC1 + [CH]1CC1 | 97.4 |
| C-H | BrN1CC[C](C2CC2)CC1 + [H] (hydrogen atom) | 95.2 |
| Br-N | [Br] (bromine atom) + C1CC(C2CC2)CC[N]1 | 47.8 |